# Calculated isomers (isolated molecules, 298.15 K)

## C12H16FN7O3S (±1.4 kJ/mol)

| isomer | enthalpy above the lowest of these (kJ/mol) |
| --- | --- |
| C=Cc1nnc(C(=O)O)nc1C(=O)N[C@H]1CN[C@](N)(F)N[C@@H]1SC | 0 |
| C=Cc1nnc(C(=O)O)nc1C(=O)N[C@H]1CN[C@](N)(F)N[C@H]1SC | 5 |
| C=Cc1nnc(C(=O)O)nc1C(=O)N[C@H]1CN[C@@](N)(F)N[C@H]1SC | 10 |
| C=Cc1nnc(C(=O)O)nc1C(=O)N[C@H]1CN[C@@](N)(F)N[C@@H]1SC | 11 |

## C9H14N2O2 (±1 kJ/mol)

| isomer | enthalpy above the lowest of these (kJ/mol) |
| --- | --- |
| N#C[C@H]1COC[C@H]2CCOCN[C@@H]21 | 0 |
| N#C[C@H]1COC[C@@H]2CCOCN[C@H]21 | 2 |
| N#C[C@H]1COC[C@H]2CCOCN[C@H]21 | 12 |
| N#C[C@H]1COC[C@@H]2CCOCN[C@@H]21 | 25 |

## C4H5BF3NO4 (±2 kJ/mol)

| isomer | enthalpy above the lowest of these (kJ/mol) |
| --- | --- |
| N#C[C@](O)(CB(O)O)OC(F)(F)F | 0 |
| O=C(COC(F)(F)F)/N=C/B(O)O | 30 |
| O=C(CC(F)(F)F)O/N=C/B(O)O | 96 |

## C13H25NO (±1 kJ/mol)

| isomer | enthalpy above the lowest of these (kJ/mol) |
| --- | --- |
| CO[C@H]1CCC[C@H]2C[C@@H](CN)[C@H](C)C[C@@H]21 | 0 |
| CO[C@H]1CCC[C@H]2C[C@H](CN)[C@H](C)C[C@@H]21 | 7 |
| CO[C@H]1CCC[C@H]2C[C@H](CN)[C@@H](C)C[C@@H]21 | 9 |
| CO[C@H]1CCC[C@H]2C[C@H](CN)[C@@H](C)C[C@H]21 | 10 |